Conformers, calculated (gas phase, atoms numbered as in the SMILES, hydrogens last, machine-learned potential, ±0.4 kJ/mol)

O=C(Nc1cocn1)c1ccncc1

conformer	shape	relative energy (kJ/mol)
1	O1-C2-N3-C4 0°; C2-N3-C4-C5 0°; O1-C2-C9-C10 -180°	0.0
2	O1-C2-N3-C4 156°; C2-N3-C4-C5 -1°; O1-C2-C9-C10 129°	26.1

O=C(Nc1conn1)[C@]12CCCC[C@H]1NC2

conformer	shape	relative energy (kJ/mol)
1	O1-C2-N3-C4 -1°; C2-N3-C4-C5 1°; O1-C2-C9-C10 97°	0.0
2	O1-C2-N3-C4 0°; C2-N3-C4-C5 0°; O1-C2-C9-C10 -95°	1.0
3	O1-C2-N3-C4 1°; C2-N3-C4-C5 -1°; O1-C2-C9-C10 -1°; hydrogen bond N3-H···N15 2.18 Å	1.9
4	O1-C2-N3-C4 -1°; C2-N3-C4-C5 0°; O1-C2-C9-C10 108°	10.3
5	O1-C2-N3-C4 0°; C2-N3-C4-C5 -1°; O1-C2-C9-C10 -88°	12.9

O=C(Nc1conn1)[C@H]1CC[C@@](Cl)(NCc2nnno2)O1

conformer	shape	relative energy (kJ/mol)
1	O1-C2-N3-C4 1°; C2-N3-C4-C5 0°; O1-C2-C9-C10 67°; C11-C12-N14-C15 -63°; C12-N14-C15-C16 174°	0.0
2	O1-C2-N3-C4 2°; C2-N3-C4-C5 -1°; O1-C2-C9-C10 66°; C11-C12-N14-C15 -63°; C12-N14-C15-C16 170°	0.2
3	O1-C2-N3-C4 -1°; C2-N3-C4-C5 -1°; O1-C2-C9-C10 76°; C11-C12-N14-C15 -58°; C12-N14-C15-C16 98°; hydrogen bond N3-H···N14 2.28 Å	0.4
4	O1-C2-N3-C4 -1°; C2-N3-C4-C5 1°; O1-C2-C9-C10 69°; C11-C12-N14-C15 -63°; C12-N14-C15-C16 -86°	1.0

O=C(Nc1conn1)c1noc(/N=N/c2cnoc2)n1

conformer	shape	relative energy (kJ/mol)
1	O1-C2-N3-C4 0°; C2-N3-C4-C5 0°; O1-C2-C9-N10 0°; O11-C12-N13-N14 179°; N13-N14-C15-C16 0°	0.0
2	O1-C2-N3-C4 0°; C2-N3-C4-C5 1°; O1-C2-C9-N10 -178°; O11-C12-N13-N14 5°; N13-N14-C15-C16 1°	3.2
3	O1-C2-N3-C4 0°; C2-N3-C4-C5 -1°; O1-C2-C9-N10 -179°; O11-C12-N13-N14 179°; N13-N14-C15-C16 0°	3.8
4	O1-C2-N3-C4 0°; C2-N3-C4-C5 0°; O1-C2-C9-N10 0°; O11-C12-N13-N14 0°; N13-N14-C15-C16 180°	6.7
5	O1-C2-N3-C4 0°; C2-N3-C4-C5 0°; O1-C2-C9-N10 180°; O11-C12-N13-N14 0°; N13-N14-C15-C16 180°	9.9

O=C(Nc1csc(C#Cc2nc(Br)no2)c1)c1ccccc1

conformer	shape	relative energy (kJ/mol)
1	O1-C2-N3-C4 -1°; C2-N3-C4-C5 -3°; O1-C2-C17-C18 -23°	0.0
2	O1-C2-N3-C4 -1°; C2-N3-C4-C5 -2°; O1-C2-C17-C18 157°	0.2
3	O1-C2-N3-C4 -2°; C2-N3-C4-C5 175°; O1-C2-C17-C18 -24°	5.7
4	O1-C2-N3-C4 0°; C2-N3-C4-C5 172°; O1-C2-C17-C18 154°	9.6
5	O1-C2-N3-C4 -154°; C2-N3-C4-C5 28°; O1-C2-C17-C18 -141°	19.6

O=C(Nc1csc(C(=O)C(F)(F)F)c1)c1nnsn1

conformer	shape	relative energy (kJ/mol)
1	O1-C2-N3-C4 0°; C2-N3-C4-C5 0°; S6-C7-C8-O9 0°; C7-C8-C10-F11 -60°; O1-C2-C15-N16 180°	0.0
2	O1-C2-N3-C4 0°; C2-N3-C4-C5 0°; S6-C7-C8-O9 180°; C7-C8-C10-F11 180°; O1-C2-C15-N16 -180°	4.9
3	O1-C2-N3-C4 0°; C2-N3-C4-C5 1°; S6-C7-C8-O9 0°; C7-C8-C10-F11 60°; O1-C2-C15-N16 0°	5.0
4	O1-C2-N3-C4 0°; C2-N3-C4-C5 180°; S6-C7-C8-O9 -1°; C7-C8-C10-F11 -180°; O1-C2-C15-N16 180°	5.0
5	O1-C2-N3-C4 0°; C2-N3-C4-C5 0°; S6-C7-C8-O9 180°; C7-C8-C10-F11 -59°; O1-C2-C15-N16 1°	9.8